**Vibrations, calculated (isolated molecules, harmonic)**

COCC(=O)/C=C/O, C5H8O3

Harmonic vibrations (cm^-1): 51, 76, 118, 119, 220, 232, 240, 343, 427, 512, 540, 594, 635, 842, 936, 1011, 1025, 1026, 1127, 1153, 1188, 1189, 1240, 1261, 1326, 1332, 1393, 1418, 1476, 1496, 1501, 1519, 1663, 1746, 2996, 3003, 3036, 3060, 3146, 3206, 3221, 3808
Zero-point energy: 337.6 kJ/mol
Entropy at 298.15 K (vibrations below 60 cm^-1 counted as 60): 395.8 J/(mol K)
Rotational constants (GHz): 3.750, 1.020, 0.810

Cc1cccc(NO)c1, C7H9NO

Harmonic vibrations (cm^-1): 25, 84, 183, 207, 225, 345, 359, 440, 454, 527, 548, 604, 701, 720, 780, 839, 882, 901, 969, 984, 1014, 1028, 1049, 1063, 1118, 1181, 1190, 1285, 1320, 1347, 1389, 1416, 1455, 1492, 1497, 1521, 1532, 1643, 1663, 3039, 3106, 3129, 3173, 3182, 3201, 3213, 3520, 3829
Zero-point energy: 391.0 kJ/mol
Entropy at 298.15 K (vibrations below 60 cm^-1 counted as 60): 383.2 J/(mol K)
Rotational constants (GHz): 2.740, 1.281, 0.884

CCC(=O)NCC#N, C5H8N2O

Harmonic vibrations (cm^-1): 16, 37, 72, 201, 217, 250, 323, 342, 397, 452, 586, 596, 688, 813, 855, 923, 1003, 1058, 1074, 1110, 1142, 1226, 1291, 1297, 1375, 1402, 1421, 1474, 1475, 1503, 1514, 1546, 1765, 2296, 3041, 3056, 3079, 3084, 3132, 3133, 3150, 3652
Zero-point energy: 341.4 kJ/mol
Entropy at 298.15 K (vibrations below 60 cm^-1 counted as 60): 393.6 J/(mol K)
Rotational constants (GHz): 5.749, 0.931, 0.901